**Reaction thermochemistry, computed (isolated molecules, 298.15 K, ±1.5 to 3 kJ/mol)**

reaction: ΔH (kJ/mol); ΔG (kJ/mol)
- O=[N+]([O-])C1CC=CCC1 + hydrogen bromide, Br = O=[N+]([O-])C1CCCC(Br)C1: -73; -25
- O=[N+]([O-])C1CC=CCC1 + chlorine, ClCl = O=[N+]([O-])C1CCC=CC1Cl + hydrogen chloride, Cl: -120; -118
- O=[N+]([O-])C1CC=CCC1 + hydrogen chloride, Cl = O=[N+]([O-])C1CCCC(Cl)C1: -65; -18
- O=[N+]([O-])C1CC=CCC1 + 3 hydrogen, [H][H] = NC1CC=CCC1 + 2 water, O: -430; -415
- NC=Cc1ccncc1 + hydrogen bromide, Br = NC(Br)Cc1ccncc1: -61; -13
- NC=Cc1ccncc1 + water, O = NCC(O)c1ccncc1: -18; 31
- NC=Cc1ccncc1 + nitric acid, O[N+](=O)[O-] = NC=Cc1ccncc1[N+](=O)[O-] + water, O: -112; -105
- NC=Cc1ccncc1 + chlorine, ClCl = NC=Cc1ccncc1Cl + hydrogen chloride, Cl: -122; -119
- C#CCCB[SiH3] + chlorine, ClCl = C#CCC(Cl)B[SiH3] + hydrogen chloride, Cl: -130; -129
- C#CCCB[SiH3] + methane, C = ethylacetylene, C#CCC + CB[SiH3]: 7; -5
- C#CCCB[SiH3] + hydrogen, [H][H] = C=CCCB[SiH3]: -166; -129
- C#CCCB[SiH3] + chlorine, ClCl = C#CC(Cl)CB[SiH3] + hydrogen chloride, Cl: -112; -109
- OCc1ccccc1O + chlorine, ClCl = OCc1cccc(Cl)c1O + hydrogen chloride, Cl: -118; -117
- OCc1ccccc1O = O=Cc1ccccc1O + hydrogen, [H][H]: 45; 10
- OCc1ccccc1O + chlorine, ClCl = OCc1ccc(Cl)cc1O + hydrogen chloride, Cl: -123; -121
- OCc1ccccc1O + nitric acid, O[N+](=O)[O-] = O=[N+]([O-])c1cccc(CO)c1O + water, O: -132; -125
- CBC=O + methanol, CO = CBC(O)OC: -56; -2
- CBC=O + water, O = CBC(O)O: -36; 13
- CN(C)C(=O)C[SiH3] + methane, C = CC(=O)N(C)C + C[SiH3]: 6; 0
- CN(C)C(=O)C[SiH3] + water, O = dimethylamine, CNC + O=C(O)C[SiH3]: 28; 25
- CN(C)C(=O)C[SiH3] + chlorine, ClCl = CN(CCl)C(=O)C[SiH3] + hydrogen chloride, Cl: -130; -127
- CN(C)C(=O)C[SiH3] + methane, C = CC[SiH3] + N,N-dimethylformamide, CN(C)C=O: 33; 25
- NCC1COC(Cl)C1 = NCC1C=COC1 + hydrogen chloride, Cl: 68; 23
- NCC1COC(Cl)C1 + chlorine, ClCl = NCC1CC(Cl)OC1Cl + hydrogen chloride, Cl: -136; -132
- NCC1COC(Cl)C1 + methane, C = CC1COC(Cl)C1 + methylamine, CN: 21; 12
- NCC1COC(Cl)C1 + water, O = NCC1COC(O)C1 + hydrogen chloride, Cl: 4; 5
- CC[SiH3] + chlorine, ClCl = CC([SiH3])Cl + hydrogen chloride, Cl: -119; -116
- CC[SiH3] + methane, C = ethane, CC + C[SiH3]: -2; -1
- CC[SiH3] + chlorine, ClCl = [SiH3]CCCl + hydrogen chloride, Cl: -121; -120
- C#CN1CCC(F)CC1 + hydrogen, [H][H] = C=CN1CCC(F)CC1: -194; -156
- C#CN1CCC(F)CC1 + chlorine, ClCl = C#CN1CCC(F)(Cl)CC1 + hydrogen chloride, Cl: -137; -133
- C#CN1CCC(F)CC1 + chlorine, ClCl = C#CN1CCC(F)CC1Cl + hydrogen chloride, Cl: -137; -134
- OCC1CCCCCS1 + hydrogen peroxide, OO = O=S1CCCCCC1CO + water, O: -217; -210
- OCC1CCCCCS1 = O=CC1CCCCCS1 + hydrogen, [H][H]: 79; 41
- OCC1CCCCCS1 = C=C1CCCCCS1 + water, O: 33; -16
- OCC1CCCCCS1 + chlorine, ClCl = OCC1CCCC(Cl)CS1 + hydrogen chloride, Cl: -133; -131
- CSC1CCC1=O + hydrogen cyanide, C#N = CSC1CCC1(O)C#N: -54; -6
- CSC1CCC1=O + hydrogen peroxide, OO = CS(=O)C1CCC1=O + water, O: -221; -213
- CSC1CCC1=O + hydrogen, [H][H] = CSC1CCC1O: -63; -24
- CSC1CCC1=O + methylamine, CN = CN=C1CCC1SC + water, O: -6; -1
- O=C(O)OCCF + chlorine, ClCl = O=C(O)OC(Cl)CF + hydrogen chloride, Cl: -121; -119
- O=C(O)OCCF + methanol, CO = COC(=O)OCCF + water, O: -20; -15
- O=C(O)OCCF + chlorine, ClCl = O=C(O)OCC(F)Cl + hydrogen chloride, Cl: -126; -123
- O=C(O)OCCF + methane, C = CCOC(=O)O + fluoromethane, CF: 15; 9